**Computed bonds broken and formed (isolated molecules, 298.15 K, bond dissociation enthalpies in kJ/mol, ±2 kJ/mol)**

N#CC1CCN(C(=O)O)C1 + F → N#CC1CCN(F)C1 + O=CO
Broken: N-C in N#CC1CCN(C(=O)O)C1 397.5, F-H in F 570.3
Formed: N-F in N#CC1CCN(F)C1 288.3, C-H in O=CO 411.6
ΔH = 967.8 - 699.9 = 267.9 kJ/mol